Reaction thermochemistry, computed (gas phase, 298.15 K, ±0.03 eV)

reaction	type	reaction enthalpy (eV)
C=CCC(=O)CC(N)=O + bromine, BrBr = NC(=O)CC(=O)CC(Br)CBr	addition of bromine to the C=C bond	-1.257
CCc1cc[nH]c1 + methane, C = ethane, CC + Cc1cc[nH]c1	exchange of groups with methane	0.106
O=COC1CCCCN1 + chlorine, ClCl = O=COC1(Cl)CCCCN1 + hydrogen chloride, Cl	chlorination of a saturated carbon	-1.321
CS(=O)C[N+](=O)[O-] + chlorine, ClCl = CS(=O)C(Cl)[N+](=O)[O-] + hydrogen chloride, Cl	chlorination of a saturated carbon	-1.015
C#CC1(C)CCCCC1 + methane, C = acetylene, C#C + CC1(C)CCCCC1	exchange of groups with methane	0.346
OC1CCN(F)C1 + chlorine, ClCl = OC1CN(F)CC1Cl + hydrogen chloride, Cl	chlorination of a saturated carbon	-1.315
C=C(C)CC(C)CC=O + 1,3-butadiene, C=CC=C = CC(CC=O)CC1(C)CC=CCC1	Diels-Alder reaction with 1,3-butadiene	-1.516
Fc1conn1 + nitric acid, O[N+](=O)[O-] = O=[N+]([O-])c1onnc1F + water, O	nitration of the aromatic ring with nitric acid	-0.635
CC(=O)C1CC1N(C)C + hydrogen, [H][H] = CC(=O)C(C)CN(C)C	opening of the three-membered ring with hydrogen	-1.360
C=CCNC=CSC + 1,3-butadiene, C=CC=C = C=CCNC1CC=CCC1SC	Diels-Alder reaction with 1,3-butadiene	-1.427
O=[N+]([O-])c1ncno1 + nitric acid, O[N+](=O)[O-] = O=[N+]([O-])c1noc([N+](=O)[O-])n1 + water, O	nitration of the aromatic ring with nitric acid	-0.606